Calculated conformers (gas phase, atoms numbered as in the SMILES, hydrogens last, ±0.1 kcal/mol)

CP(C)[C@H]1CC[C@H](S(N)(=O)=O)C1:

| conformer | shape | relative energy (kcal/mol) |
| --- | --- | --- |
| 1 | C1-P2-C4-C5 174°; C6-C7-S8-N9 59°; C7-S8-N9-H25 116° | 0.00 |
| 2 | C1-P2-C4-C5 173°; C6-C7-S8-N9 177°; C7-S8-N9-H25 -114° | 0.04 |
| 3 | C1-P2-C4-C5 174°; C6-C7-S8-N9 -64°; C7-S8-N9-H25 -118° | 0.42 |

CP(C)[C@H]1CC[C@@H](S(N)(=O)=O)C1:

| conformer | shape | relative energy (kcal/mol) |
| --- | --- | --- |
| 1 | C1-P2-C4-C5 72°; C6-C7-S8-N9 57°; C7-S8-N9-H25 115° | 0.00 |
| 2 | C1-P2-C4-C5 72°; C6-C7-S8-N9 175°; C7-S8-N9-H25 118° | 0.10 |
| 3 | C1-P2-C4-C5 174°; C6-C7-S8-N9 -65°; C7-S8-N9-H25 120° | 0.23 |
| 4 | C1-P2-C4-C5 176°; C6-C7-S8-N9 179°; C7-S8-N9-H25 -117° | 0.75 |
| 5 | C1-P2-C4-C5 -170°; C6-C7-S8-N9 178°; C7-S8-N9-H25 115° | 0.88 |

CS(=O)(=O)[C@H]1N[C@H]1NC(=O)CNC(=O)[C@]12CCO[C@@H]1CCCO2:

| conformer | shape | relative energy (kcal/mol) |
| --- | --- | --- |
| 1 | C1-S2-C5-N6 -145°; N6-C7-N8-C9 -159°; C7-N8-C9-O10 5°; N8-C9-C11-N12 144°; C9-C11-N12-C13 -58°; C13 on C15 axial; C16 on C15 equatorial; O18 on C19 equatorial; hydrogen bond N8-H···O3 2.05 Å; hydrogen bond N12-H···O18 1.96 Å | 0.00 |
| 2 | C1-S2-C5-N6 86°; N6-C7-N8-C9 -14°; C7-N8-C9-O10 -3°; N8-C9-C11-N12 -57°; C9-C11-N12-C13 83°; C13 on C15 axial; C16 on C15 equatorial; O18 on C19 equatorial; hydrogen bond N6-H···O10 2.03 Å; hydrogen bond N8-H···O14 1.91 Å; hydrogen bond N12-H···O18 1.94 Å | 2.26 |
| 3 | C1-S2-C5-N6 -144°; N6-C7-N8-C9 -132°; C7-N8-C9-O10 -6°; N8-C9-C11-N12 -157°; C9-C11-N12-C13 65°; C13 on C15 axial; C16 on C15 equatorial; O18 on C19 equatorial; hydrogen bond N8-H···O4 2.09 Å; hydrogen bond N12-H···O18 1.95 Å | 4.34 |
| 4 | C1-S2-C5-N6 79°; N6-C7-N8-C9 -127°; C7-N8-C9-O10 0°; N8-C9-C11-N12 161°; C9-C11-N12-C13 -67°; C13 on C15 axial; C16 on C15 equatorial; O18 on C19 equatorial; hydrogen bond N8-H···O4 2.05 Å | 6.26 |

CS(=O)(=O)[C@H]1N[C@H]1NC(=O)CNC(=O)[C@@]12CCO[C@H]1CCCO2:

| conformer | shape | relative energy (kcal/mol) |
| --- | --- | --- |
| 1 | C1-S2-C5-N6 -145°; N6-C7-N8-C9 -159°; C7-N8-C9-O10 6°; N8-C9-C11-N12 144°; C9-C11-N12-C13 -59°; C13 on C15 axial; C16 on C15 equatorial; O18 on C19 equatorial; hydrogen bond N8-H···O3 2.05 Å; hydrogen bond N12-H···O18 1.95 Å | 0.00 |
| 2 | C1-S2-C5-N6 50°; N6-C7-N8-C9 166°; C7-N8-C9-O10 3°; N8-C9-C11-N12 60°; C9-C11-N12-C13 -84°; C13 on C15 axial; C16 on C15 equatorial; O18 on C19 equatorial; hydrogen bond N8-H···O14 1.98 Å; hydrogen bond N12-H···O18 1.94 Å | 2.80 |
| 3 | C1-S2-C5-N6 61°; N6-C7-N8-C9 -122°; C7-N8-C9-O10 -3°; N8-C9-C11-N12 -159°; C9-C11-N12-C13 63°; C13 on C15 axial; C16 on C15 equatorial; O18 on C19 equatorial; hydrogen bond N8-H···O4 2.02 Å; hydrogen bond N12-H···O18 1.98 Å | 2.89 |
| 4 | C1-S2-C5-N6 62°; N6-C7-N8-C9 -125°; C7-N8-C9-O10 -3°; N8-C9-C11-N12 175°; C9-C11-N12-C13 -156°; C13 on C15 axial; C16 on C15 equatorial; O18 on C19 equatorial; hydrogen bond N8-H···O4 1.99 Å | 4.79 |
| 5 | C1-S2-C5-N6 -153°; N6-C7-N8-C9 -141°; C7-N8-C9-O10 -4°; N8-C9-C11-N12 174°; C9-C11-N12-C13 -130°; C13 on C15 axial; C16 on C15 equatorial; O18 on C19 equatorial; hydrogen bond N8-H···O3 2.09 Å | 6.22 |

Cl[C@H]1CCC[C@H](O[C@H]2CC[C@H]3CCOCC[C@H]3C2)C1:

| conformer | shape | relative energy (kcal/mol) |
| --- | --- | --- |
| 1 | C5-C6-O7-C8 157°; C6-O7-C8-C9 157° | 0.00 |
| 2 | C5-C6-O7-C8 69°; C6-O7-C8-C9 63° | 0.21 |
| 3 | C5-C6-O7-C8 157°; C6-O7-C8-C9 157° | 3.89 |
| 4 | C5-C6-O7-C8 111°; C6-O7-C8-C9 168° | 3.92 |
| 5 | C5-C6-O7-C8 74°; C6-O7-C8-C9 -94° | 4.00 |

Cl[C@H]1CCC[C@H](O[C@H]2CC[C@@H]3CCOCC[C@@H]3C2)C1:

| conformer | shape | relative energy (kcal/mol) |
| --- | --- | --- |
| 1 | C5-C6-O7-C8 154°; C6-O7-C8-C9 154°; Cl1 on C2 equatorial; O7 on C6 axial; O7 on C8 axial; C12 on C11 axial; C16 on C17 equatorial | 0.00 |
| 2 | C5-C6-O7-C8 168°; C6-O7-C8-C9 109°; Cl1 on C2 equatorial; O7 on C6 axial; O7 on C8 axial; C12 on C11 axial; C16 on C17 equatorial | 0.37 |
| 3 | C5-C6-O7-C8 87°; C6-O7-C8-C9 82°; Cl1 on C2 axial; O7 on C6 equatorial; O7 on C8 axial; C12 on C11 axial; C16 on C17 equatorial | 0.40 |
| 4 | C5-C6-O7-C8 70°; C6-O7-C8-C9 68°; Cl1 on C2 equatorial; O7 on C6 axial; O7 on C8 axial; C12 on C11 axial; C16 on C17 equatorial | 0.45 |
| 5 | C5-C6-O7-C8 72°; C6-O7-C8-C9 129°; Cl1 on C2 axial; O7 on C6 equatorial; O7 on C8 axial; C12 on C11 axial; C16 on C17 equatorial | 1.23 |